Computed conformers of CC(=O)[C@H]1SCCSC[C@@H]1[C@H](B(O)O)C1CCOCC1 (isolated molecules, atoms numbered as in the SMILES, hydrogens last, ±0.004 eV)

conformer	shape	ΔE (eV)
1	C1-C2-C4-S5 96°; C9-C10-C11-B12 -71°; C10-C11-B12-O13 -71°; C11-B12-O13-H33 -177°; C11-B12-O14-H34 -6°; C11 on C15 equatorial	0.000
2	C1-C2-C4-S5 -73°; C9-C10-C11-B12 -81°; C10-C11-B12-O13 -55°; C11-B12-O13-H33 -176°; C11-B12-O14-H34 -10°; C11 on C15 equatorial	0.437